# Tautomeric equilibria (calculated, isolated molecules, 298.15 K, ±2 kJ/mol)

tautomer A,tautomer B,ΔH (A to B) (kJ/mol),ΔG (A to B) (kJ/mol)
C=C(O)NCc1ccc(OC)cc1,COc1ccc(CNC(C)=O)cc1,-103,-106
COc1ccc(CN=C(C)O)cc1,COc1ccc(CNC(C)=O)cc1,-57,-59